**Calculated conformers (gas phase, atoms numbered as in the SMILES, hydrogens last, machine-learned potential, ±0.004 eV)**

O=C(O)C[C@H]1CC[C@@H](S)CC1

conformer: shape | relative energy (eV)
- 1: O1-C2-O3-H12 -1°; O1-C2-C4-C5 -16°; C2-C4-C5-C6 168°; C7-C8-S9-H21 -176°; C4 on C5 equatorial; S9 on C8 axial | 0.000
- 2: O1-C2-O3-H12 0°; O1-C2-C4-C5 0°; C2-C4-C5-C6 -64°; C7-C8-S9-H21 63°; C4 on C5 equatorial; S9 on C8 axial | 0.021
- 3: O1-C2-O3-H12 0°; O1-C2-C4-C5 116°; C2-C4-C5-C6 179°; C7-C8-S9-H21 -62°; C4 on C5 equatorial; S9 on C8 axial | 0.028
- 4: O1-C2-O3-H12 0°; O1-C2-C4-C5 -113°; C2-C4-C5-C6 59°; C7-C8-S9-H21 -61°; C4 on C5 equatorial; S9 on C8 axial | 0.028
- 5: O1-C2-O3-H12 -1°; O1-C2-C4-C5 -15°; C2-C4-C5-C6 167°; C7-C8-S9-H21 64°; C4 on C5 axial; S9 on C8 equatorial | 0.029

O=C(O)C[C@H]1CC[C@H](S)CC1

- 1: O1-C2-O3-H12 -1°; O1-C2-C4-C5 -16°; C2-C4-C5-C6 169°; C7-C8-S9-H21 -179°; C4 on C5 equatorial; S9 on C8 equatorial | 0.000
- 2: O1-C2-O3-H12 0°; O1-C2-C4-C5 -117°; C2-C4-C5-C6 58°; C7-C8-S9-H21 -63°; C4 on C5 equatorial; S9 on C8 equatorial | 0.013
- 3: O1-C2-O3-H12 0°; O1-C2-C4-C5 -115°; C2-C4-C5-C6 58°; C7-C8-S9-H21 57°; C4 on C5 equatorial; S9 on C8 equatorial | 0.021
- 4: O1-C2-O3-H12 0°; O1-C2-C4-C5 -116°; C2-C4-C5-C6 58°; C7-C8-S9-H21 -179°; C4 on C5 equatorial; S9 on C8 equatorial | 0.022
- 5: O1-C2-O3-H12 0°; O1-C2-C4-C5 2°; C2-C4-C5-C6 -64°; C7-C8-S9-H21 58°; C4 on C5 equatorial; S9 on C8 equatorial | 0.046

O=C(O)C[C@H]1CC[C@@H](c2cccs2)CC1

- 1: O1-C2-O3-H16 0°; O1-C2-C4-C5 -119°; C2-C4-C5-C6 57°; C7-C8-C9-C10 52°; C4 on C5 equatorial; C9 on C8 axial | 0.000
- 2: O1-C2-O3-H16 0°; O1-C2-C4-C5 61°; C2-C4-C5-C6 -74°; C7-C8-C9-C10 55°; C4 on C5 equatorial; C9 on C8 axial | 0.002
- 3: O1-C2-O3-H16 -1°; O1-C2-C4-C5 78°; C2-C4-C5-C6 -66°; C7-C8-C9-C10 -124°; C4 on C5 equatorial; C9 on C8 axial | 0.007
- 4: O1-C2-O3-H16 -1°; O1-C2-C4-C5 84°; C2-C4-C5-C6 -69°; C7-C8-C9-C10 -122°; C4 on C5 axial; C9 on C8 equatorial | 0.067
- 5: O1-C2-O3-H16 1°; O1-C2-C4-C5 17°; C2-C4-C5-C6 70°; C7-C8-C9-C10 -108° | 0.119

O=C(O)C[C@H]1CC[C@H](c2cccs2)CC1

- 1: O1-C2-O3-H16 -1°; O1-C2-C4-C5 -17°; C2-C4-C5-C6 168°; C7-C8-C9-C10 118°; C4 on C5 equatorial; C9 on C8 equatorial | 0.000
- 2: O1-C2-O3-H16 0°; O1-C2-C4-C5 118°; C2-C4-C5-C6 179°; C7-C8-C9-C10 117°; C4 on C5 equatorial; C9 on C8 equatorial | 0.018
- 3: O1-C2-O3-H16 -1°; O1-C2-C4-C5 -17°; C2-C4-C5-C6 168°; C7-C8-C9-C10 -63°; C4 on C5 equatorial; C9 on C8 equatorial | 0.020
- 4: O1-C2-O3-H16 0°; O1-C2-C4-C5 113°; C2-C4-C5-C6 179°; C7-C8-C9-C10 -65°; C4 on C5 equatorial; C9 on C8 equatorial | 0.042
- 5: O1-C2-O3-H16 0°; O1-C2-C4-C5 -1°; C2-C4-C5-C6 -63°; C7-C8-C9-C10 118°; C4 on C5 equatorial; C9 on C8 equatorial | 0.047

O=C[C@H]1CC[C@@H](C2CC2)CC1

- 1: O1-C2-C3-C4 -121°; C5-C6-C7-C8 -152°; C2 on C3 equatorial; C7 on C6 axial | 0.000
- 2: O1-C2-C3-C4 117°; C5-C6-C7-C8 -83°; C2 on C3 equatorial; C7 on C6 axial | 0.018
- 3: O1-C2-C3-C4 117°; C5-C6-C7-C8 2°; C2 on C3 equatorial; C7 on C6 axial | 0.148

O=C[C@H]1CC[C@H](C2CC2)CC1

- 1: O1-C2-C3-C4 -123°; C5-C6-C7-C8 83°; C2 on C3 equatorial; C7 on C6 equatorial | 0.000
- 2: O1-C2-C3-C4 119°; C5-C6-C7-C8 83°; C2 on C3 equatorial; C7 on C6 equatorial | 0.016
- 3: O1-C2-C3-C4 -123°; C5-C6-C7-C8 27°; C2 on C3 equatorial; C7 on C6 equatorial | 0.076
- 4: O1-C2-C3-C4 0°; C5-C6-C7-C8 156° | 0.252
- 5: O1-C2-C3-C4 -7°; C5-C6-C7-C8 81° | 0.254